Computed bonds broken and formed (isolated molecules, 298.15 K, bond dissociation enthalpies in kJ/mol, ±1.8 kJ/mol):

C=C(F)C1CC1 + O -> OC1CC1 + C=CF: ΔH 74.8 kJ/mol
  broken: C-C in C=C(F)C1CC1 478.3, O-H in O 496.4
  formed: C-O in OC1CC1 429.6, C-H in C=CF 470.3

O=CC1COCOC1 + ClCl -> O=CCl + ClC1COCOC1: ΔH -111.8 kJ/mol
  broken: C-C in O=CC1COCOC1 348.3, Cl-Cl in ClCl 242.0
  formed: C-Cl in O=CCl 347.1, C-Cl in ClC1COCOC1 355.0

C=[N+](C)[O-] + BrBr -> Br + C[N+]([O-])=CBr: ΔH -34.5 kJ/mol
  broken: H-C in C=[N+](C)[O-] 478.7, Br-Br in BrBr 192.5
  formed: H-Br in Br 364.7, C-Br in C[N+]([O-])=CBr 341.0